## Proton affinities of C=CC(c1ccccc1)S(C)=O (computed, isolated molecules, 298.15 K, ±2 kJ/mol)

ion formed,atom,proton affinity (kJ/mol)
C=CC(c1ccccc1)S(C)=[OH+],O,913